## Conformers (computed, isolated molecules, atoms numbered as in the SMILES, hydrogens last, from a machine-learned potential, ±0.1 kcal/mol)

### C1CC[C@H]2CNCC[C@@]23CNCC[C@@H]3C1

conformer,shape,energy above the lowest (kcal/mol)
1,C3 on C4 equatorial; C10 on C9 axial; C14 on C9 equatorial; C8 on C9 axial; C4 on C9 equatorial; C15 on C14 equatorial,0.00
2,C3 on C4 equatorial; C10 on C9 axial; C14 on C9 equatorial; C8 on C9 axial; C4 on C9 equatorial; C15 on C14 equatorial,1.00
3,differs in other angles,2.59
4,differs in other angles,3.96
5,differs in other angles,5.71

### O=C(O)CN(C(=O)O)C(F)(F)F

conformer,shape,energy above the lowest (kcal/mol)
1,O1-C2-O3-H13 0°; O1-C2-C4-N5 -1°; C2-C4-N5-C6 90°; C4-N5-C6-O7 4°; N5-C6-O8-H16 180°,0.00
2,O1-C2-O3-H13 0°; O1-C2-C4-N5 -173°; C2-C4-N5-C6 -95°; C4-N5-C6-O7 -2°; N5-C6-O8-H16 -180°,1.00
3,O1-C2-O3-H13 0°; O1-C2-C4-N5 0°; C2-C4-N5-C6 -81°; C4-N5-C6-O7 175°; N5-C6-O8-H16 180°,1.29
4,O1-C2-O3-H13 -1°; O1-C2-C4-N5 177°; C2-C4-N5-C6 88°; C4-N5-C6-O7 -177°; N5-C6-O8-H16 179°,2.19
5,O1-C2-O3-H13 -176°; O1-C2-C4-N5 -122°; C2-C4-N5-C6 -85°; C4-N5-C6-O7 12°; N5-C6-O8-H16 -177°; hydrogen bond O3-H···O7 1.84 Å,3.19

16
O=C(O)CN(C(=O)O)C(F)(F)F conformer 1, 0.00 kcal/mol
O -0.7350 -0.5187 1.9557
C 0.1634 0.2594 1.8053
O 0.7944 0.8928 2.8081
C 0.7499 0.6734 0.4738
N 0.1171 -0.0021 -0.6364
C -0.9790 0.6177 -1.2015
O -1.3759 1.7020 -0.8617
O -1.5200 -0.1159 -2.1805
C 0.4630 -1.3446 -0.9526
F 0.8751 -1.4643 -2.2128
F 1.4659 -1.7249 -0.1630
F -0.5363 -2.1972 -0.7797
H 0.3793 0.5996 3.6289
H 0.5873 1.7399 0.3456
H 1.8197 0.4890 0.4782
H -2.2691 0.3941 -2.5073

16
O=C(O)CN(C(=O)O)C(F)(F)F conformer 2, 1.00 kcal/mol
O 0.4809 3.1114 -0.0308
C 0.0662 1.9861 -0.0604
O -1.1761 1.6497 -0.4366
C 0.9062 0.7948 0.3483
N 0.3138 -0.5039 0.0974
C -0.3787 -1.0966 1.1335
O -0.4879 -0.6064 2.2270
O -0.8902 -2.2813 0.7789
C 0.2972 -1.0413 -1.2179
F 0.9225 -0.1929 -2.0322
F -0.9303 -1.2232 -1.6884
F 0.9278 -2.2103 -1.2900
H -1.6288 2.4732 -0.6592
H 1.0643 0.8697 1.4206
H 1.8679 0.8815 -0.1462
H -1.3548 -2.6106 1.5559

16
O=C(O)CN(C(=O)O)C(F)(F)F conformer 3, 1.29 kcal/mol
O 1.3108 0.8243 -1.3985
C 1.5914 0.6039 -0.2552
O 2.7696 0.9157 0.3111
C 0.6829 -0.0581 0.7582
N -0.6070 -0.4053 0.2019
C -1.6129 0.5315 0.0752
O -2.6699 0.3406 -0.4577
O -1.2553 1.6940 0.6574
C -0.7765 -1.6212 -0.5219
F -1.7892 -2.3350 -0.0460
F -0.9882 -1.4305 -1.8142
F 0.3312 -2.3538 -0.3958
H 3.3081 1.3318 -0.3738
H 1.1728 -0.9458 1.1452
H 0.5373 0.6232 1.5903
H -2.0051 2.2847 0.5238

16
O=C(O)CN(C(=O)O)C(F)(F)F conformer 4, 2.19 kcal/mol
O -1.1961 -1.7866 -2.1507
C -0.5076 -1.1861 -1.3731
O 0.8283 -1.2767 -1.3205
C -1.0802 -0.2307 -0.3460
N -0.1214 0.3611 0.5670
C 0.5518 1.5281 0.2734
O 1.3866 2.0346 0.9699
O 0.1366 2.0371 -0.9037
C 0.3227 -0.3618 1.7106
F 0.0858 0.3001 2.8366
F 1.6169 -0.6423 1.6718
F -0.3407 -1.5169 1.7700
H 1.0896 -1.9065 -2.0046
H -1.5753 0.5664 -0.8896
H -1.8412 -0.7677 0.2102
H 0.6441 2.8479 -1.0215

### CC#CC[C@H](O)c1ccc(OC)cc1

conformer,shape,energy above the lowest (kcal/mol)
1,C3-C4-C5-O6 -57°; C4-C5-O6-H21 49°; C4-C5-C7-C8 -86°; C9-C10-O11-C12 -179°,0.00
2,C3-C4-C5-O6 -57°; C4-C5-O6-H21 49°; C4-C5-C7-C8 -94°; C9-C10-O11-C12 0°,0.07
3,C3-C4-C5-O6 -174°; C4-C5-O6-H21 -172°; C4-C5-C7-C8 -105°; C9-C10-O11-C12 0°,0.63
4,C3-C4-C5-O6 -175°; C4-C5-O6-H21 -171°; C4-C5-C7-C8 -104°; C9-C10-O11-C12 180°,0.68
5,C3-C4-C5-O6 -175°; C4-C5-O6-H21 -172°; C4-C5-C7-C8 -104°; C9-C10-O11-C12 179°,0.68

### COc1ccc(CC(=O)CC(F)(F)F)cc1

conformer,shape,energy above the lowest (kcal/mol)
1,C1-O2-C3-C4 180°; C5-C6-C7-C8 65°; C6-C7-C8-O9 -115°; C7-C8-C10-C11 66°; C8-C10-C11-F12 170°,0.00
2,C1-O2-C3-C4 -180°; C5-C6-C7-C8 111°; C6-C7-C8-O9 112°; C7-C8-C10-C11 -69°; C8-C10-C11-F12 -49°,0.06
3,C1-O2-C3-C4 1°; C5-C6-C7-C8 -72°; C6-C7-C8-O9 114°; C7-C8-C10-C11 -71°; C8-C10-C11-F12 -171°,0.06
4,C1-O2-C3-C4 179°; C5-C6-C7-C8 -108°; C6-C7-C8-O9 -112°; C7-C8-C10-C11 73°; C8-C10-C11-F12 -69°,0.07
5,C1-O2-C3-C4 -180°; C5-C6-C7-C8 -116°; C6-C7-C8-O9 -112°; C7-C8-C10-C11 -180°; C8-C10-C11-F12 -61°,0.81

### O=C(O)C/C=C/c1cccc([N+](=O)[O-])c1

conformer,shape,energy above the lowest (kcal/mol)
1,O1-C2-O3-H16 1°; O1-C2-C4-C5 14°; C2-C4-C5-C6 131°; C5-C6-C7-C8 19°; C10-C11-N12-O13 -1°,0.00
2,O1-C2-O3-H16 0°; O1-C2-C4-C5 -9°; C2-C4-C5-C6 -129°; C5-C6-C7-C8 -170°; C10-C11-N12-O13 1°,0.22
3,O1-C2-O3-H16 -1°; O1-C2-C4-C5 -14°; C2-C4-C5-C6 -129°; C5-C6-C7-C8 171°; C10-C11-N12-O13 0°,0.23
4,O1-C2-O3-H16 0°; O1-C2-C4-C5 -129°; C2-C4-C5-C6 117°; C5-C6-C7-C8 -11°; C10-C11-N12-O13 1°,0.66

### COc1ccc(C[C@](O)(C#N)SC)cc1

conformer,shape,energy above the lowest (kcal/mol)
1,C1-O2-C3-C4 -1°; C5-C6-C7-C8 86°; C6-C7-C8-O9 -59°; C7-C8-O9-H23 60°; C7-C8-S12-C13 173°,0.00
2,C1-O2-C3-C4 179°; C5-C6-C7-C8 -92°; C6-C7-C8-O9 54°; C7-C8-O9-H23 -52°; C7-C8-S12-C13 176°,0.02
3,C1-O2-C3-C4 1°; C5-C6-C7-C8 -91°; C6-C7-C8-O9 55°; C7-C8-O9-H23 -52°; C7-C8-S12-C13 177°,0.12
4,C1-O2-C3-C4 0°; C5-C6-C7-C8 96°; C6-C7-C8-O9 -176°; C7-C8-O9-H23 174°; C7-C8-S12-C13 89°,0.75
5,C1-O2-C3-C4 179°; C5-C6-C7-C8 -88°; C6-C7-C8-O9 59°; C7-C8-O9-H23 70°; C7-C8-S12-C13 174°,1.48